Reaction energies (calculated, isolated molecules, 298.15 K, ±3 kJ/mol):

reaction: type | reaction enthalpy (kJ/mol) | ΔG (kJ/mol)
CC(=O)OC(=O)C(=O)c1ccc(C#N)cc1 + NO → CC(=O)OC(=O)C(=NO)c1ccc(C#N)cc1 + O: oxime formation | -48 | -41
CC(C)(C)C(=O)C(=O)C1CC1 + ClCl → CC(C)(C)C(=O)C(=O)C1(Cl)CC1 + Cl: chlorination of a saturated carbon | -106 | -104
CC(C)(C)C(=O)C=O + CO → COC(O)(C=O)C(C)(C)C: addition of methanol to the carbonyl group | -54 | 2
CC(C)C(=O)C(=O)Br + CO → COC(O)(C(=O)Br)C(C)C: addition of methanol to the carbonyl group | -55 | 1
CC(C)C(=O)C(=O)C(F)(F)F + [H][H] → CC(C)C(O)C(=O)C(F)(F)F: hydrogenation of the C=O bond | -92 | -53
CC(C)C(=O)C(=O)Cc1ccccc1 + [H][H] → CC(C)C(O)C(=O)Cc1ccccc1: hydrogenation of the C=O bond | -75 | -37
CC(C)C(=O)C=O + ClCl → CC(C)(Cl)C(=O)C=O + Cl: chlorination of a saturated carbon | -118 | -114
CCC(=O)C(=O)N(C)C + C → CC + CC(=O)C(=O)N(C)C: exchange of groups with methane | 12 | 8